Deprotonation enthalpies, calculated (gas phase, 298.15 K, from a machine-learned potential, ±0.02 eV)

**CC(=O)OCC(O)CS**

| ion formed | atom | deprotonation enthalpy (eV) |
| --- | --- | --- |
| CC(=O)OCC(O)C[S-] | S | 14.795 |
| [CH2-]C(=O)OCC(O)CS | C | 15.478 |

**NN1CCOC([N+](=O)[O-])C1**

| ion formed | atom | deprotonation enthalpy (eV) |
| --- | --- | --- |
| NN1CCO[C-]([N+](=O)[O-])C1 | C | 15.401 |
| [NH-]N1CCOC([N+](=O)[O-])C1 | N | 16.268 |